# Geometry (computed, isolated molecules, Å, at the energy minimum)

## COC(=S)Cc1cccs1, C7H8OS2

18
C7H8OS2
H 2.7320 -0.3285 -0.6012
H -2.4461 -0.6813 2.9515
C 0.6565 0.9601 0.9009
H 0.0439 0.2101 -3.9676
S 0.3476 -1.2238 2.5900
C 0.7943 0.6056 -0.5503
C 1.6537 -0.2417 -2.5379
S -0.4475 0.9370 -1.6935
H -2.2663 -1.7216 1.5283
H -3.4177 -0.3498 1.4833
C -0.2142 -0.0374 1.6263
C -2.4684 -0.7076 1.8648
C 0.4500 0.2346 -2.9708
H 0.2120 1.9497 1.0147
O -1.4900 0.1883 1.3319
H 1.6406 0.9586 1.3599
C 1.8495 -0.0282 -1.1462
H 2.3702 -0.7241 -3.1840

Rotational constants (GHz): 1.876, 0.627, 0.527

## COCC(=S)OCBr, C4H7BrO2S

15
C4H7BrO2S
C 1.9166 0.9068 0.1120
S -1.9097 0.5952 -1.3600
H 1.6300 0.1416 -0.6141
H -2.1466 -1.9102 -0.6965
O 1.0012 0.9665 1.1903
O -0.6657 -0.9606 0.3845
H 1.9821 1.8730 -0.3956
Br -0.0171 -2.5444 -1.7973
H -1.1031 -2.9103 0.4007
C -1.1550 -2.0835 -0.2936
H -0.8897 1.4430 1.6635
C -0.9541 0.2607 -0.0941
C -0.2834 1.3173 0.7653
H -0.2889 2.2530 0.2016
H 2.8835 0.6520 0.5333

Rotational constants (GHz): 1.624, 0.705, 0.577